Tautomeric equilibria (computed, gas phase, 298.15 K, ±3 kJ/mol)

{"tautomer_a": "CC(=O)OC(NOc1ccccc1)=C(O)O", "tautomer_b": "CC(=O)OC(NOc1ccccc1)C(=O)O", "delta_h_a_to_b_kj_per_mol": -93, "delta_g_a_to_b_kj_per_mol": -94, "b_at_equilibrium": ">99"}
{"tautomer_a": "C=C(O)OC(NOc1ccccc1)C(=O)O", "tautomer_b": "CC(=O)OC(NOc1ccccc1)C(=O)O", "delta_h_a_to_b_kj_per_mol": -110, "delta_g_a_to_b_kj_per_mol": -114, "b_at_equilibrium": ">99"}
{"tautomer_a": "C=C(O)OC(NOc1ccccc1)=C(O)O", "tautomer_b": "CC(=O)OC(NOc1ccccc1)C(=O)O", "delta_h_a_to_b_kj_per_mol": -200, "delta_g_a_to_b_kj_per_mol": -204, "b_at_equilibrium": ">99"}